Enthalpies of homolysis of CC(C)(C)C=CC[SiH3], calculated (isolated molecules, 298.15 K, ±1.9 kJ/mol):

bond  radicals formed                                enthalpy of homolysis (kJ/mol)
C-Si  [CH2]C=CC(C)(C)C + [SiH3]                      304
C-C   methyl radical ([CH3]) + C[C](C)C=CC[SiH3]     304
C-H   CC(C)(C)C=C[CH][SiH3] + hydrogen atom ([H])    359
Si-H  CC(C)(C)C=CC[SiH2] + hydrogen atom ([H])       385
C-C   tert-butyl radical (C[C](C)C) + [CH]=CC[SiH3]  411
C-C   [CH]=CC(C)(C)C + [CH2][SiH3]                   412
C-H   [CH2]C(C)(C)C=CC[SiH3] + hydrogen atom ([H])   428
C-H   CC(C)(C)C=[C]C[SiH3] + hydrogen atom ([H])     446
C-H   CC(C)(C)[C]=CC[SiH3] + hydrogen atom ([H])     453